**Geometry of SCC#CCC1CC1, C7H10S, computed (gas phase, Å, at the energy minimum)**

Rotational constants (GHz): 3.083, 0.827, 0.700

18
SCC#CCC1CC1
S 1.0501 -1.6586 2.8878
C 1.9005 -0.1636 2.2811
C 1.4560 0.2435 0.9576
C 1.0576 0.5615 -0.1361
C 0.5309 0.9089 -1.4546
C -0.8681 0.3760 -1.6995
C -1.8805 0.3315 -0.5947
C -1.2976 -0.9466 -1.1392
H -0.1872 -1.1600 2.7955
H 1.7727 0.6405 3.0016
H 2.9558 -0.4323 2.2678
H 1.2062 0.5163 -2.2174
H 0.5298 1.9956 -1.5611
H -1.2500 0.6227 -2.6806
H -2.9047 0.5703 -0.8360
H -1.5524 0.6378 0.3879
H -1.9270 -1.5743 -1.7508
H -0.5922 -1.4692 -0.5094